Calculated positions (bohr) and forces (hartree/bohr, ±0.00018), one bond to hydrogen stretched or pressed. Atoms in the order of the SMILES, hydrogens last

molecule     bond    relaxed length (bohr)  length (bohr)  force on H, away from its neighbour (hartree/bohr)  energy above the relaxed shape (hartree)
C=CCC/N=C\N  N7–H17  1.897                  2.088          -0.0663                                             0.0070

## C=CCC/N=C\N

atom x y z Fx Fy Fz
C1 -3.542 -0.046 4.604 -0.0006 0.0002 0.0000
C2 -1.458 0.581 3.338 0.0002 0.0001 0.0001
C3 -1.446 2.062 0.933 0.0006 0.0002 -0.0002
C4 -0.142 0.639 -1.205 0.0003 0.0002 0.0002
N5 2.508 0.237 -0.597 -0.0006 0.0007 0.0003
C6 3.801 -1.009 -2.197 -0.0026 -0.0009 -0.0003
N7 2.995 -1.963 -4.479 -0.0611 -0.0050 -0.0099
H8 -5.394 0.527 3.947 0.0002 -0.0002 0.0001
H9 -3.455 -1.129 6.332 0.0001 -0.0001 0.0001
H10 0.375 -0.014 4.030 0.0000 0.0000 0.0000
H11 -3.379 2.524 0.384 -0.0001 0.0000 0.0000
H12 -0.424 3.835 1.212 -0.0002 -0.0002 0.0001
H13 -1.119 -1.171 -1.497 -0.0001 -0.0001 0.0000
H14 -0.313 1.723 -2.964 -0.0001 -0.0001 0.0002
H15 5.793 -1.317 -1.822 0.0004 -0.0003 -0.0004
H16 4.073 -3.301 -5.282 -0.0015 -0.0009 -0.0002
H17 0.941 -2.200 -4.771 0.0652 0.0063 0.0101